Conformers (calculated, gas phase, atoms numbered as in the SMILES, hydrogens last, ±0.1 kcal/mol)

CC(=O)Nc1ccc(CCC[C@@H]2SCC[C@H]3CCCC[C@@H]32)nc1

conformer,shape,energy above the lowest (kcal/mol)
1,C1-C2-N4-C5 -177°; C2-N4-C5-C6 -4°; C7-C8-C9-C10 98°; C8-C9-C10-C11 175°; C9-C10-C11-C12 176°,0.00
2,C1-C2-N4-C5 -177°; C2-N4-C5-C6 -4°; C7-C8-C9-C10 119°; C8-C9-C10-C11 -55°; C9-C10-C11-C12 -60°,0.76
3,C1-C2-N4-C5 178°; C2-N4-C5-C6 -1°; C7-C8-C9-C10 78°; C8-C9-C10-C11 63°; C9-C10-C11-C12 -177°,1.88
4,C1-C2-N4-C5 -180°; C2-N4-C5-C6 -2°; C7-C8-C9-C10 79°; C8-C9-C10-C11 55°; C9-C10-C11-C12 55°,2.03
5,C1-C2-N4-C5 -180°; C2-N4-C5-C6 -3°; C7-C8-C9-C10 75°; C8-C9-C10-C11 60°; C9-C10-C11-C12 178°,2.10

CC(=O)Nc1ccc(CCc2ccc3ccccc3c2C)c(O)c1

conformer,shape,energy above the lowest (kcal/mol)
1,C1-C2-N4-C5 -178°; C2-N4-C5-C6 177°; C7-C8-C9-C10 98°; C8-C9-C10-C11 -59°; C9-C10-C11-C12 97°,0.00
2,C1-C2-N4-C5 -179°; C2-N4-C5-C6 179°; C7-C8-C9-C10 -101°; C8-C9-C10-C11 -179°; C9-C10-C11-C12 -97°,0.22
3,C1-C2-N4-C5 177°; C2-N4-C5-C6 -177°; C7-C8-C9-C10 102°; C8-C9-C10-C11 179°; C9-C10-C11-C12 -94°,0.84
4,C1-C2-N4-C5 176°; C2-N4-C5-C6 3°; C7-C8-C9-C10 96°; C8-C9-C10-C11 178°; C9-C10-C11-C12 96°,2.44
5,C1-C2-N4-C5 -179°; C2-N4-C5-C6 179°; C7-C8-C9-C10 -10°; C8-C9-C10-C11 -65°; C9-C10-C11-C12 -10°,3.19

CC(=O)Nc1ccc(CN)c(C(N)=O)c1

conformer,shape,energy above the lowest (kcal/mol)
1,C1-C2-N4-C5 -177°; C2-N4-C5-C6 -5°; C7-C8-C9-N10 102°; C8-C9-N10-H24 -55°; C8-C11-C12-N13 30°; hydrogen bond N13-H···N10 1.95 Å,0.00
2,C1-C2-N4-C5 174°; C2-N4-C5-C6 -161°; C7-C8-C9-N10 -97°; C8-C9-N10-H24 52°; C8-C11-C12-N13 145°; hydrogen bond N10-H···O14 2.21 Å,2.30